# Computed bond dissociation enthalpies of CC(=O)OC(CC(F)(F)F)c1cccs1 (gas phase, 298.15 K, machine-learned potential, ±0.03 eV)

bond	radicals formed	bond dissociation enthalpy (eV)
C-C	methyl radical, [CH3] + O=[C]OC(CC(F)(F)F)c1cccs1	4.121
C-O	acetyl radical, C[C]=O + [O]C(CC(F)(F)F)c1cccs1	4.414
C-O	CC([O])=O + FC(F)(F)C[CH]c1cccs1	3.171
C-C	CC(=O)O[CH]c1cccs1 + [CH2]C(F)(F)F	3.333
C-C	[CH2]C(OC(C)=O)c1cccs1 + F[C](F)F	4.348
C-F	CC(=O)OC(C[C](F)F)c1cccs1 + fluorine atom, [F]	5.495
C-C	CC(=O)O[CH]CC(F)(F)F + [c]1cccs1	4.582
C-H	[CH2]C(=O)OC(CC(F)(F)F)c1cccs1 + hydrogen atom, [H]	4.281
C-H	CC(=O)O[C](CC(F)(F)F)c1cccs1 + hydrogen atom, [H]	3.706
C-H	CC(=O)OC([CH]C(F)(F)F)c1cccs1 + hydrogen atom, [H]	4.496
C-H	CC(=O)OC(CC(F)(F)F)c1[c]ccs1 + hydrogen atom, [H]	5.050
C-H	CC(=O)OC(CC(F)(F)F)c1c[c]cs1 + hydrogen atom, [H]	5.022
C-H	CC(=O)OC(CC(F)(F)F)c1cc[c]s1 + hydrogen atom, [H]	5.106